**Computed electron affinities of radicals (gas phase, 298.15 K, ±1.9 kJ/mol)**

| radical | anion | electron affinity (kJ/mol) |
| --- | --- | --- |
| CN(C=O)CCC[O] | CN(C=O)CCC[O-] | 221 |